Computed reaction enthalpies from bond strengths (gas phase, 298.15 K, bond dissociation enthalpies in kJ/mol, ±2 kJ/mol):

O=C(OCCl)c1cccc([N+](=O)[O-])c1 + chlorine, ClCl -> hydrogen chloride, Cl + O=C(OCCl)c1ccc(Cl)c([N+](=O)[O-])c1
Broken: H-C in O=C(OCCl)c1cccc([N+](=O)[O-])c1 484.6, Cl-Cl in chlorine, ClCl 242.0
Formed: H-Cl in hydrogen chloride, Cl 431.1, C-Cl in O=C(OCCl)c1ccc(Cl)c([N+](=O)[O-])c1 386.5
ΔH = 726.6 - 817.6 = -91.0 kJ/mol

CC#CCC(N)(O)SC + hydrogen chloride, Cl -> CC#CCCl + CSC(N)O
Broken: C-C in CC#CCC(N)(O)SC 303.3, Cl-H in hydrogen chloride, Cl 431.1
Formed: C-Cl in CC#CCCl 293.3, C-H in CSC(N)O 383.2
ΔH = 734.4 - 676.5 = 57.9 kJ/mol

O=C(CS)OP(=O)(O)O + hydrogen, [H][H] -> methanethiol, CS + O=COP(=O)(O)O
Broken: C-C in O=C(CS)OP(=O)(O)O 365.9, H-H in hydrogen, [H][H] 435.4
Formed: C-H in methanethiol, CS 396.7, C-H in O=COP(=O)(O)O 419.7
ΔH = 801.3 - 816.4 = -15.1 kJ/mol